Enthalpies of homolysis (computed, isolated molecules, 298.15 K, some bonds left out, ±0.5 kcal/mol)

Cc1nc(C(=O)O)c[nH]1:

{"bond": "C-H", "radicals_formed": "Cc1nc(C(=O)O)[c][nH]1 + hydrogen atom, [H]", "enthalpy_of_homolysis_kcal_per_mol": 122.2}
{"bond": "C-C", "radicals_formed": "Cc1n[c]c[nH]1 + O=[C]O", "enthalpy_of_homolysis_kcal_per_mol": 113.7}
{"bond": "C-C", "radicals_formed": "methyl radical, [CH3] + O=C(O)c1c[nH][c]n1", "enthalpy_of_homolysis_kcal_per_mol": 111.6}
{"bond": "O-H", "radicals_formed": "Cc1nc(C([O])=O)c[nH]1 + hydrogen atom, [H]", "enthalpy_of_homolysis_kcal_per_mol": 111.3}
{"bond": "C-O", "radicals_formed": "Cc1nc([C]=O)c[nH]1 + hydroxyl radical, [OH]", "enthalpy_of_homolysis_kcal_per_mol": 111.0}
{"bond": "N-H", "radicals_formed": "CC1=NC(C(=O)O)=C[N]1 + hydrogen atom, [H]", "enthalpy_of_homolysis_kcal_per_mol": 96.7}
{"bond": "C-H", "radicals_formed": "[CH2]c1nc(C(=O)O)c[nH]1 + hydrogen atom, [H]", "enthalpy_of_homolysis_kcal_per_mol": 90.8}

C=C(C)C(=N)COC(C)=O:

{"bond": "C-H", "radicals_formed": "[CH]=C(C)C(=N)COC(C)=O + hydrogen atom, [H]", "enthalpy_of_homolysis_kcal_per_mol": 110.7}
{"bond": "C-C", "radicals_formed": "C=[C]C + CC(=O)OC[C]=N", "enthalpy_of_homolysis_kcal_per_mol": 99.8}
{"bond": "C-O", "radicals_formed": "C=C(C)C(=N)C[O] + acetyl radical, C[C]=O", "enthalpy_of_homolysis_kcal_per_mol": 98.8}
{"bond": "C-H", "radicals_formed": "[CH2]C(=O)OCC(=N)C(=C)C + hydrogen atom, [H]", "enthalpy_of_homolysis_kcal_per_mol": 98.5}
{"bond": "C-C", "radicals_formed": "C=[C]C(=N)COC(C)=O + methyl radical, [CH3]", "enthalpy_of_homolysis_kcal_per_mol": 97.6}
{"bond": "C-C", "radicals_formed": "C=C(C)C(=N)CO[C]=O + methyl radical, [CH3]", "enthalpy_of_homolysis_kcal_per_mol": 95.1}
{"bond": "N-H", "radicals_formed": "C=C(C)C(=[N])COC(C)=O + hydrogen atom, [H]", "enthalpy_of_homolysis_kcal_per_mol": 93.1}
{"bond": "C-H", "radicals_formed": "[CH2]C(=C)C(=N)COC(C)=O + hydrogen atom, [H]", "enthalpy_of_homolysis_kcal_per_mol": 90.1}
{"bond": "C-H", "radicals_formed": "C=C(C)C(=N)[CH]OC(C)=O + hydrogen atom, [H]", "enthalpy_of_homolysis_kcal_per_mol": 88.9}
{"bond": "C-C", "radicals_formed": "C=C(C)[C]=N + [CH2]OC(C)=O", "enthalpy_of_homolysis_kcal_per_mol": 86.6}
{"bond": "C-O", "radicals_formed": "[CH2]C(=N)C(=C)C + CC([O])=O", "enthalpy_of_homolysis_kcal_per_mol": 79.9}

C=Cc1nc(OC)c[nH]1:

{"bond": "C-C", "radicals_formed": "vinyl radical, [CH]=C + COc1c[nH][c]n1", "enthalpy_of_homolysis_kcal_per_mol": 123.3}
{"bond": "C-H", "radicals_formed": "C=Cc1nc(OC)[c][nH]1 + hydrogen atom, [H]", "enthalpy_of_homolysis_kcal_per_mol": 115.1}
{"bond": "C-H", "radicals_formed": "[CH]=Cc1nc(OC)c[nH]1 + hydrogen atom, [H]", "enthalpy_of_homolysis_kcal_per_mol": 110.9}
{"bond": "C-O", "radicals_formed": "C=Cc1n[c]c[nH]1 + methoxy radical, C[O]", "enthalpy_of_homolysis_kcal_per_mol": 106.9}
{"bond": "C-H", "radicals_formed": "C=[C]c1nc(OC)c[nH]1 + hydrogen atom, [H]", "enthalpy_of_homolysis_kcal_per_mol": 104.9}
{"bond": "C-H", "radicals_formed": "[CH2]Oc1c[nH]c(C=C)n1 + hydrogen atom, [H]", "enthalpy_of_homolysis_kcal_per_mol": 97.7}
{"bond": "N-H", "radicals_formed": "C=CC1=NC(OC)=C[N]1 + hydrogen atom, [H]", "enthalpy_of_homolysis_kcal_per_mol": 79.4}
{"bond": "C-O", "radicals_formed": "C=Cc1nc([O])c[nH]1 + methyl radical, [CH3]", "enthalpy_of_homolysis_kcal_per_mol": 59.0}

CC(=O)NCNC(=O)CC(C)C:

{"bond": "N-H", "radicals_formed": "CC(=O)[N]CNC(=O)CC(C)C + hydrogen atom, [H]", "enthalpy_of_homolysis_kcal_per_mol": 110.2}
{"bond": "N-H", "radicals_formed": "CC(=O)NC[N]C(=O)CC(C)C + hydrogen atom, [H]", "enthalpy_of_homolysis_kcal_per_mol": 110.0}
{"bond": "C-H", "radicals_formed": "[CH2]C(C)CC(=O)NCNC(C)=O + hydrogen atom, [H]", "enthalpy_of_homolysis_kcal_per_mol": 101.8}
{"bond": "C-N", "radicals_formed": "acetyl radical, C[C]=O + CC(C)CC(=O)NC[NH]", "enthalpy_of_homolysis_kcal_per_mol": 100.4}
{"bond": "C-N", "radicals_formed": "CC(=O)NC[NH] + CC(C)C[C]=O", "enthalpy_of_homolysis_kcal_per_mol": 99.8}
{"bond": "C-H", "radicals_formed": "[CH2]C(=O)NCNC(=O)CC(C)C + hydrogen atom, [H]", "enthalpy_of_homolysis_kcal_per_mol": 98.3}
{"bond": "C-H", "radicals_formed": "C[C](C)CC(=O)NCNC(C)=O + hydrogen atom, [H]", "enthalpy_of_homolysis_kcal_per_mol": 97.7}
{"bond": "C-H", "radicals_formed": "CC(=O)NCNC(=O)[CH]C(C)C + hydrogen atom, [H]", "enthalpy_of_homolysis_kcal_per_mol": 94.9}
{"bond": "C-N", "radicals_formed": "[CH2]NC(C)=O + CC(C)CC([NH])=O", "enthalpy_of_homolysis_kcal_per_mol": 94.6}
{"bond": "C-N", "radicals_formed": "CC([NH])=O + [CH2]NC(=O)CC(C)C", "enthalpy_of_homolysis_kcal_per_mol": 94.0}
{"bond": "C-H", "radicals_formed": "CC(=O)N[CH]NC(=O)CC(C)C + hydrogen atom, [H]", "enthalpy_of_homolysis_kcal_per_mol": 93.4}
{"bond": "C-C", "radicals_formed": "CC(=O)NCN[C]=O + [CH2]C(C)C", "enthalpy_of_homolysis_kcal_per_mol": 89.9}
{"bond": "C-C", "radicals_formed": "methyl radical, [CH3] + CC(C)CC(=O)NCN[C]=O", "enthalpy_of_homolysis_kcal_per_mol": 89.6}
{"bond": "C-C", "radicals_formed": "C[CH]CC(=O)NCNC(C)=O + methyl radical, [CH3]", "enthalpy_of_homolysis_kcal_per_mol": 89.0}
{"bond": "C-C", "radicals_formed": "[CH2]C(=O)NCNC(C)=O + isopropyl radical, C[CH]C", "enthalpy_of_homolysis_kcal_per_mol": 85.2}

COOCc1ccccc1:

{"bond": "C-H", "radicals_formed": "COOCc1[c]cccc1 + hydrogen atom, [H]", "enthalpy_of_homolysis_kcal_per_mol": 113.2}
{"bond": "C-H", "radicals_formed": "COOCc1cc[c]cc1 + hydrogen atom, [H]", "enthalpy_of_homolysis_kcal_per_mol": 112.8}
{"bond": "C-H", "radicals_formed": "COOCc1c[c]ccc1 + hydrogen atom, [H]", "enthalpy_of_homolysis_kcal_per_mol": 112.7}
{"bond": "C-O", "radicals_formed": "methyl radical, [CH3] + [O]OCc1ccccc1", "enthalpy_of_homolysis_kcal_per_mol": 67.8}
{"bond": "C-O", "radicals_formed": "CO[O] + benzyl radical, [CH2]c1ccccc1", "enthalpy_of_homolysis_kcal_per_mol": 56.5}
{"bond": "O-O", "radicals_formed": "methoxy radical, C[O] + [O]Cc1ccccc1", "enthalpy_of_homolysis_kcal_per_mol": 39.0}

NCc1cc(-c2ccco2)n[nH]1:

{"bond": "C-C", "radicals_formed": "NCc1c[c]n[nH]1 + [c]1ccco1", "enthalpy_of_homolysis_kcal_per_mol": 132.2}
{"bond": "C-H", "radicals_formed": "NCc1[c]c(-c2ccco2)n[nH]1 + hydrogen atom, [H]", "enthalpy_of_homolysis_kcal_per_mol": 121.2}
{"bond": "C-H", "radicals_formed": "NCc1cc(-c2[c]cco2)n[nH]1 + hydrogen atom, [H]", "enthalpy_of_homolysis_kcal_per_mol": 120.8}
{"bond": "C-H", "radicals_formed": "NCc1cc(-c2cc[c]o2)n[nH]1 + hydrogen atom, [H]", "enthalpy_of_homolysis_kcal_per_mol": 119.9}
{"bond": "C-H", "radicals_formed": "NCc1cc(-c2c[c]co2)n[nH]1 + hydrogen atom, [H]", "enthalpy_of_homolysis_kcal_per_mol": 119.7}
{"bond": "C-C", "radicals_formed": "[CH2]N + [c]1cc(-c2ccco2)n[nH]1", "enthalpy_of_homolysis_kcal_per_mol": 104.7}
{"bond": "N-H", "radicals_formed": "[NH]Cc1cc(-c2ccco2)n[nH]1 + hydrogen atom, [H]", "enthalpy_of_homolysis_kcal_per_mol": 100.3}
{"bond": "N-H", "radicals_formed": "NCC1=CC(c2ccco2)=N[N]1 + hydrogen atom, [H]", "enthalpy_of_homolysis_kcal_per_mol": 97.2}
{"bond": "C-H", "radicals_formed": "N[CH]c1cc(-c2ccco2)n[nH]1 + hydrogen atom, [H]", "enthalpy_of_homolysis_kcal_per_mol": 83.7}
{"bond": "C-N", "radicals_formed": "amino radical, [NH2] + [CH2]c1cc(-c2ccco2)n[nH]1", "enthalpy_of_homolysis_kcal_per_mol": 74.4}

CC(C)c1cccc(CCc2ccccc2)c1:

{"bond": "C-H", "radicals_formed": "CC(C)c1cccc(CCc2cc[c]cc2)c1 + hydrogen atom, [H]", "enthalpy_of_homolysis_kcal_per_mol": 112.8}
{"bond": "C-H", "radicals_formed": "CC(C)c1cccc(CCc2[c]cccc2)c1 + hydrogen atom, [H]", "enthalpy_of_homolysis_kcal_per_mol": 112.7}
{"bond": "C-H", "radicals_formed": "CC(C)c1cc[c]c(CCc2ccccc2)c1 + hydrogen atom, [H]", "enthalpy_of_homolysis_kcal_per_mol": 112.6}
{"bond": "C-H", "radicals_formed": "CC(C)c1[c]ccc(CCc2ccccc2)c1 + hydrogen atom, [H]", "enthalpy_of_homolysis_kcal_per_mol": 112.4}
{"bond": "C-H", "radicals_formed": "CC(C)c1cccc(CCc2c[c]ccc2)c1 + hydrogen atom, [H]", "enthalpy_of_homolysis_kcal_per_mol": 112.4}
{"bond": "C-H", "radicals_formed": "CC(C)c1c[c]cc(CCc2ccccc2)c1 + hydrogen atom, [H]", "enthalpy_of_homolysis_kcal_per_mol": 112.2}
{"bond": "C-H", "radicals_formed": "CC(C)c1[c]c(CCc2ccccc2)ccc1 + hydrogen atom, [H]", "enthalpy_of_homolysis_kcal_per_mol": 112.1}
{"bond": "C-C", "radicals_formed": "[CH2]Cc1cccc(C(C)C)c1 + phenyl radical, [c]1ccccc1", "enthalpy_of_homolysis_kcal_per_mol": 105.0}
{"bond": "C-C", "radicals_formed": "CC(C)c1c[c]ccc1 + [CH2]Cc1ccccc1", "enthalpy_of_homolysis_kcal_per_mol": 104.9}
{"bond": "C-H", "radicals_formed": "[CH2]C(C)c1cccc(CCc2ccccc2)c1 + hydrogen atom, [H]", "enthalpy_of_homolysis_kcal_per_mol": 101.7}
{"bond": "C-C", "radicals_formed": "isopropyl radical, C[CH]C + [c]1cccc(CCc2ccccc2)c1", "enthalpy_of_homolysis_kcal_per_mol": 101.6}
{"bond": "C-H", "radicals_formed": "CC(C)c1cccc([CH]Cc2ccccc2)c1 + hydrogen atom, [H]", "enthalpy_of_homolysis_kcal_per_mol": 90.1}
{"bond": "C-H", "radicals_formed": "CC(C)c1cccc(C[CH]c2ccccc2)c1 + hydrogen atom, [H]", "enthalpy_of_homolysis_kcal_per_mol": 89.6}
{"bond": "C-H", "radicals_formed": "C[C](C)c1cccc(CCc2ccccc2)c1 + hydrogen atom, [H]", "enthalpy_of_homolysis_kcal_per_mol": 87.1}
{"bond": "C-C", "radicals_formed": "methyl radical, [CH3] + C[CH]c1cccc(CCc2ccccc2)c1", "enthalpy_of_homolysis_kcal_per_mol": 77.3}
{"bond": "C-C", "radicals_formed": "[CH2]c1cccc(C(C)C)c1 + benzyl radical, [CH2]c1ccccc1", "enthalpy_of_homolysis_kcal_per_mol": 67.1}